# Conformers, computed (gas phase, atoms numbered as in the SMILES, hydrogens last, machine-learned potential, ±0.004 eV)

## CCS[C@H]1CSCC[C@@H]1N[C@@H](N)c1cnn[nH]1

conformer: shape | ΔE (eV)
1: C1-C2-S3-C4 178°; C2-S3-C4-C5 78°; C8-C9-N10-C11 86°; C9-N10-C11-N12 69°; N10-C11-N12-H33 -62°; S3 on C4 equatorial; N10 on C9 equatorial | 0.000
2: C1-C2-S3-C4 77°; C2-S3-C4-C5 87°; C8-C9-N10-C11 82°; C9-N10-C11-N12 60°; N10-C11-N12-H33 76°; S3 on C4 equatorial; N10 on C9 equatorial | 0.003
3: C1-C2-S3-C4 179°; C2-S3-C4-C5 78°; C8-C9-N10-C11 -52°; C9-N10-C11-N12 -177°; N10-C11-N12-H33 -177°; S3 on C4 equatorial; N10 on C9 equatorial | 0.013
4: C1-C2-S3-C4 -77°; C2-S3-C4-C5 139°; C8-C9-N10-C11 145°; C9-N10-C11-N12 -161°; N10-C11-N12-H33 178°; S3 on C4 equatorial; N10 on C9 equatorial | 0.100
5: C1-C2-S3-C4 -102°; C2-S3-C4-C5 57°; C8-C9-N10-C11 -50°; C9-N10-C11-N12 95°; N10-C11-N12-H33 162°; S3 on C4 equatorial; N10 on C9 equatorial | 0.133

## COc1ccc([C@H](O)CC(=O)CC(C)(C)C)cc1

1: C1-O2-C3-C4 1°; C5-C6-C7-O8 22°; C6-C7-O8-H25 178°; C6-C7-C9-C10 -176°; C7-C9-C10-O11 -12°; hydrogen bond O8-H···O11 2.05 Å | 0.000
2: C1-O2-C3-C4 -1°; C5-C6-C7-O8 -158°; C6-C7-O8-H25 -180°; C6-C7-C9-C10 -177°; C7-C9-C10-O11 -16°; hydrogen bond O8-H···O11 2.02 Å | 0.022
3: C1-O2-C3-C4 180°; C5-C6-C7-O8 -146°; C6-C7-O8-H25 54°; C6-C7-C9-C10 -71°; C7-C9-C10-O11 -24° | 0.024
4: C1-O2-C3-C4 179°; C5-C6-C7-O8 43°; C6-C7-O8-H25 55°; C6-C7-C9-C10 -60°; C7-C9-C10-O11 -66° | 0.029

## N[C@H]1COC(=O)[C@@H]1Oc1ccccc1

1: H15-N1-C2-C3 -68°; C5-C7-O8-C9 92°; C7-O8-C9-C10 155° | 0.000
2: H15-N1-C2-C3 -171°; C5-C7-O8-C9 89°; C7-O8-C9-C10 161° | 0.003
3: H15-N1-C2-C3 -52°; C5-C7-O8-C9 87°; C7-O8-C9-C10 -17° | 0.025
4: H15-N1-C2-C3 70°; C5-C7-O8-C9 87°; C7-O8-C9-C10 165° | 0.058
5: H15-N1-C2-C3 60°; C5-C7-O8-C9 156°; C7-O8-C9-C10 -179° | 0.059

## CC(=O)C/N=C/C=C/Cc1ccccc1

1: C1-C2-C4-N5 -29°; C2-C4-N5-C6 -126°; N5-C6-C7-C8 180°; C7-C8-C9-C10 119°; C8-C9-C10-C11 113° | 0.000
2: C1-C2-C4-N5 -28°; C2-C4-N5-C6 -125°; N5-C6-C7-C8 -179°; C7-C8-C9-C10 -118°; C8-C9-C10-C11 -124° | 0.001
3: C1-C2-C4-N5 -31°; C2-C4-N5-C6 -128°; N5-C6-C7-C8 179°; C7-C8-C9-C10 -120°; C8-C9-C10-C11 68° | 0.001
4: C1-C2-C4-N5 28°; C2-C4-N5-C6 127°; N5-C6-C7-C8 -179°; C7-C8-C9-C10 -119°; C8-C9-C10-C11 73° | 0.002

## O/N=C/c1ccccc1NC[C@H]1C[C@H]2CSCCC[C@H]2CS1

1: H23-O1-N2-C3 -178°; N2-C3-C4-C5 -178°; C8-C9-N10-C11 8°; C9-N10-C11-C12 -177°; N10-C11-C12-C13 177°; C11 on C12 equatorial; C15 on C14 equatorial; C19 on C20 axial; hydrogen bond N10-H···N2 1.94 Å | 0.000
2: H23-O1-N2-C3 -174°; N2-C3-C4-C5 -177°; C8-C9-N10-C11 -34°; C9-N10-C11-C12 -85°; N10-C11-C12-C13 -59°; C11 on C12 equatorial; C15 on C14 equatorial; C19 on C20 axial; hydrogen bond N10-H···N2 1.92 Å | 0.061
3: H23-O1-N2-C3 178°; N2-C3-C4-C5 -26°; C8-C9-N10-C11 8°; C9-N10-C11-C12 178°; N10-C11-C12-C13 174°; C11 on C12 equatorial; C15 on C14 equatorial; C19 on C20 axial | 0.182
4: H23-O1-N2-C3 -179°; N2-C3-C4-C5 -178°; C8-C9-N10-C11 6°; C9-N10-C11-C12 -174°; N10-C11-C12-C13 70°; hydrogen bond N10-H···N2 1.94 Å | 0.202
5: H23-O1-N2-C3 178°; N2-C3-C4-C5 -31°; C8-C9-N10-C11 -40°; C9-N10-C11-C12 -60°; N10-C11-C12-C13 178°; C11 on C12 equatorial; C15 on C14 equatorial; C19 on C20 axial | 0.205

## O/N=C/c1ccccc1NC[C@H]1C[C@H]2CSCCC[C@@H]2CS1

1: H23-O1-N2-C3 179°; N2-C3-C4-C5 180°; C8-C9-N10-C11 -13°; C9-N10-C11-C12 -70°; N10-C11-C12-C13 172°; C11 on C12 equatorial; C15 on C14 equatorial; C19 on C20 equatorial; hydrogen bond N10-H···N2 1.93 Å | 0.000
2: H23-O1-N2-C3 -180°; N2-C3-C4-C5 -179°; C8-C9-N10-C11 8°; C9-N10-C11-C12 180°; N10-C11-C12-C13 61°; hydrogen bond N10-H···N2 1.94 Å | 0.198
3: H23-O1-N2-C3 -178°; N2-C3-C4-C5 29°; C8-C9-N10-C11 -14°; C9-N10-C11-C12 -69°; N10-C11-C12-C13 174°; C11 on C12 equatorial; C15 on C14 equatorial; C19 on C20 equatorial | 0.264
4: H23-O1-N2-C3 -178°; N2-C3-C4-C5 27°; C8-C9-N10-C11 -9°; C9-N10-C11-C12 -180°; N10-C11-C12-C13 -61°; C11 on C12 equatorial; C15 on C14 equatorial; C19 on C20 equatorial | 0.335
5: H23-O1-N2-C3 -179°; N2-C3-C4-C5 26°; C8-C9-N10-C11 -7°; C9-N10-C11-C12 177°; N10-C11-C12-C13 -68° | 0.335